Calculated positions (Å), relaxed molecules. Atoms in no particular order

18
C7H9FO
H 0.693 1.645 1.357
C -2.051 2.363 -0.122
C -0.750 2.149 -0.101
C -0.061 1.140 0.746
H 2.275 -1.148 0.873
C 1.203 -1.161 0.692
C -0.346 -0.975 -0.792
H 0.683 -1.329 1.636
H 1.297 0.449 -0.770
F 0.024 2.879 -0.949
H 1.394 -2.239 -1.203
H -0.560 -0.808 -1.844
H 0.255 -3.054 -0.117
C 0.657 -2.089 -0.415
O -3.207 2.529 -0.100
H -0.795 0.713 1.434
H -1.287 -1.092 -0.253
C 0.576 0.029 -0.068

Bonds of each atom but hydrogen, with their lengths:
C2: C3 1.319, O15 1.168
C3: C2 1.319, C4 1.487, F10 1.361
C4: H1 1.094, C3 1.487, H16 1.093, C18 1.517
C6: H5 1.087, H8 1.091, C14 1.544, C18 1.545
C7: H12 1.086, C14 1.546, H17 1.091, C18 1.543
F10: C3 1.361
C14: C6 1.544, C7 1.546, H11 1.089, H13 1.087
O15: C2 1.168
C18: C4 1.517, C6 1.545, C7 1.543, H9 1.090

Double bonds: C2=C3, C2=O15

SMILES: O=C=C(F)CC1CCC1

Atoms in the order of the SMILES: O15, C2, C3, F10, C4, C18, C7, C14, C6

---

20
C9H9FO
H -1.476 1.150 2.705
C 0.252 0.376 -2.417
C -0.257 -1.665 -0.603
O 1.078 0.599 3.254
H 0.449 1.154 -3.139
H 0.229 1.681 -0.734
H 1.073 1.389 3.799
C -0.862 1.216 1.820
C 0.126 0.656 -1.061
C 0.596 0.946 1.989
C -0.256 -0.081 1.317
H -0.239 -2.974 -2.324
H -0.455 -2.463 0.099
F 0.232 -1.209 -4.149
H 1.296 1.486 1.361
C 0.115 -0.933 -2.839
C -0.138 -1.964 -1.956
C -0.128 -0.358 -0.134
H -1.174 1.941 1.082
H -0.460 -0.946 1.933

Bonds of each atom but hydrogen, with their lengths:
C2: H5 1.080, C9 1.390, C16 1.382
C3: H13 1.081, C17 1.391, C18 1.395
O4: H7 0.960, C10 1.397
C8: H1 1.079, C10 1.492, C11 1.517, H19 1.081
C9: C2 1.390, H6 1.081, C18 1.397
C10: O4 1.397, C8 1.492, C11 1.494, H15 1.084
C11: C8 1.517, C10 1.494, C18 1.483, H20 1.081
F14: C16 1.344
C16: C2 1.382, F14 1.344, C17 1.381
C17: C3 1.391, H12 1.080, C16 1.381
C18: C3 1.395, C9 1.397, C11 1.483

Aromatic bonds: C2:C9, C2:C16, C3:C17, C3:C18, C9:C18, C16:C17

SMILES: O[C@@H]1C[C@H]1c1ccc(F)cc1

Atoms in the order of the SMILES: O4, C10, C8, C11, C18, C3, C17, C16, F14, C2, C9